# Tautomers (calculated, gas phase, 298.15 K, ±0.5 kcal/mol)

tautomer A: tautomer B; ΔH (A to B) (kcal/mol); ΔG (A to B) (kcal/mol); B at equilibrium (%)
- O=[N+]([O-])c1nncnc1C=NO: O=[N+]([O-])C1N=NC=NC1=C=NO; 43.3; 42.7; <1
- O=[N+]([O-])c1nncnc1C=NO: O=NC=C1N=CN=NC1=[N+]([O-])O; 35.2; 35.7; <1
- O=[N+]([O-])c1nncnc1C=NO: O=NC=C1NC=NN=C1[N+](=O)[O-]; 16.4; 16.9; <1
- O=[N+]([O-])c1nncnc1C=NO: O=[N+]([O-])C1=NN=CNC1=C=NO; 32.4; 31.5; <1
- O=[N+]([O-])c1nnn[nH]1: O=[N+]([O-])c1nn[nH]n1; -1.6; -1.7; 95
- O=[N+]([O-])c1nnn[nH]1: [O-][N+](O)=C1N=NN=N1; 23.4; 23.6; <1
- O=[N+]([O-])c1nscc1O: O=C1CSN=C1[N+](=O)[O-]; 16.5; 15.3; <1
- O=[N+]([O-])c1ocnc1Cc1snnc1S: O=[N+]([O-])c1ocnc1CC1SN=NC1=S; 17.8; 17.8; <1
- OB(O)C#CCc1cn[nH]n1: OB(O)C#CCc1c[nH]nn1; 4.1; 4.0; <1
- OB(O)C#CCc1cn[nH]n1: OB(O)C#CCc1cnn[nH]1; 4.3; 4.3; <1
- OB(O)C(O)Cc1cn[nH]n1: OB(O)C(O)Cc1c[nH]nn1; 6.3; 6.1; <1
- OB(O)C(O)Cc1cn[nH]n1: OB(O)C(O)Cc1cnn[nH]1; 4.8; 4.7; <1
- OB(O)C(O)c1nnn[nH]1: OB(O)C(O)c1nn[nH]n1; 4.6; 4.0; <1
- OB(O)CCOc1nsnc1Nc1nnn[nH]1: OB(O)CCOc1nsnc1N=c1[nH]nn[nH]1; 2.2; 3.2; <1
- OB(O)CCOc1nsnc1Nc1nnn[nH]1: OB(O)CCOc1ns[nH]c1=Nc1nn[nH]n1; 16.6; 16.9; <1
- OB(O)CCOc1nsnc1Nc1nnn[nH]1: OB(O)CCOc1ns[nH]c1=Nc1nnn[nH]1; 13.4; 14.2; <1